## Conformers of O=C(N[C@]12CCN[C@@H]1SCC2)N[C@]1([N+](=O)[O-])[C@@H](O)C[C@H]1Br (calculated, gas phase, atoms numbered as in the SMILES, hydrogens last, ±0.1 kcal/mol)

conformer: shape | ΔE (kcal/mol)
1: O1-C2-N3-C4 -13°; C2-N3-C4-C5 -65°; O1-C2-N12-C13 25°; C2-N12-C13-N14 68°; N12-C13-N14-O15 178°; hydrogen bond O18-H···O1 2.04 Å | 0.00
2: O1-C2-N3-C4 7°; C2-N3-C4-C5 -70°; O1-C2-N12-C13 19°; C2-N12-C13-N14 71°; N12-C13-N14-O15 179°; hydrogen bond O18-H···O1 2.05 Å | 1.42
3: O1-C2-N3-C4 8°; C2-N3-C4-C5 -77°; O1-C2-N12-C13 -27°; C2-N12-C13-N14 -70°; N12-C13-N14-O15 -169°; hydrogen bond O18-H···O15 2.11 Å | 3.33
4: O1-C2-N3-C4 -10°; C2-N3-C4-C5 -69°; O1-C2-N12-C13 164°; C2-N12-C13-N14 -67°; N12-C13-N14-O15 -163°; hydrogen bond O18-H···O15 2.07 Å | 3.81
5: O1-C2-N3-C4 176°; C2-N3-C4-C5 -71°; O1-C2-N12-C13 -9°; C2-N12-C13-N14 -174°; N12-C13-N14-O15 16°; hydrogen bond O18-H···O16 2.10 Å | 5.02